# Geometry of O=C(NC#CCNc1cnncn1)[C@H]1CCCCC[C@H]2SCC[C@H]21, C17H23N5OS, calculated (gas phase, Å, at the energy minimum)

Rotational constants (GHz): 0.280, 0.210, 0.184

47
O=C(NC#CCNc1cnncn1)[C@H]1CCCCC[C@H]2SCC[C@H]21
N 0.0466 1.7328 2.6332
C 1.5083 -2.7499 0.5152
C -2.8635 0.4700 1.5294
H -1.6882 1.3435 -3.2011
C -0.6909 0.9106 -3.2550
H 3.7261 -1.1637 -0.3109
H 2.0231 -0.9115 -1.9927
C 2.0481 -1.4106 1.0060
H 0.7482 0.9912 -0.0160
C -0.6836 -0.5051 -2.6891
H 0.1465 -1.0752 -3.1079
H 2.7520 0.6395 -1.7303
H -0.0856 4.1571 0.3162
C 1.3889 1.7644 2.6685
H -1.3372 0.3002 -0.8481
C -0.5127 -0.3376 -1.1807
H 2.3407 -3.3784 0.1894
C 0.7481 0.5327 -1.0055
C -2.7058 1.6854 2.3348
C 0.3301 3.4485 1.0208
H 1.0555 -3.2608 1.3694
C -0.6203 -1.6414 -0.3562
H -2.2678 1.4467 3.3005
H -2.2160 3.1451 0.8898
H -3.6825 2.1335 2.5081
H -1.6032 -1.0327 -2.9426
O -2.2325 -3.1686 -1.3306
N -3.0651 -1.5453 -0.0254
C 2.8484 -0.5911 0.0003
H 1.8680 1.0726 3.3483
N 1.6361 3.4037 1.1073
C -1.9986 -2.2147 -0.6238
N 2.2042 2.5266 1.9651
C -0.5012 2.5973 1.7950
H 0.9434 -2.5134 -1.5678
H 3.2253 0.2932 0.5200
S 0.4294 1.8950 -2.1932
H 1.2255 -0.8042 1.3945
H 2.6932 -1.6031 1.8667
H -0.6113 -1.3502 0.6979
C 2.1188 -0.1115 -1.2594
H -0.3443 0.9554 -4.2839
H -0.0061 -3.6688 -0.6977
C 0.4670 -2.6920 -0.6069
N -1.8540 2.6819 1.7060
C -2.9766 -0.4844 0.8005
H -3.9744 -1.9122 -0.2582